Computed conformers (gas phase, atoms numbered as in the SMILES, hydrogens last, ±0.004 eV)

**O/N=C\N1C[C@H](C(F)F)[C@@H]1B(O)O**

conformer: shape | ΔE (eV)
1: H14-O1-N2-C3 178°; N2-C3-N4-C5 -158°; C5-C6-C7-F8 -171°; C6-C10-B11-O12 -83°; C10-B11-O12-H21 -14° | 0.000
2: H14-O1-N2-C3 180°; N2-C3-N4-C5 45°; C5-C6-C7-F8 -172°; C6-C10-B11-O12 -96°; C10-B11-O12-H21 0° | 0.138
3: H14-O1-N2-C3 -177°; N2-C3-N4-C5 169°; C5-C6-C7-F8 -171°; C6-C10-B11-O12 -111°; C10-B11-O12-H21 -10° | 0.203
4: H14-O1-N2-C3 180°; N2-C3-N4-C5 39°; C5-C6-C7-F8 -167°; C6-C10-B11-O12 97°; C10-B11-O12-H21 -175° | 0.231
5: H14-O1-N2-C3 179°; N2-C3-N4-C5 35°; C5-C6-C7-F8 -66°; C6-C10-B11-O12 61°; C10-B11-O12-H21 179° | 0.321

**C#CCO[SiH2]CC=C**

1: C2-C3-O4-Si5 76°; C3-O4-Si5-C6 -76°; O4-Si5-C6-C7 -169°; Si5-C6-C7-C8 -97° | 0.000
2: C2-C3-O4-Si5 -61°; C3-O4-Si5-C6 -165°; O4-Si5-C6-C7 -171°; Si5-C6-C7-C8 -103° | 0.009
3: C2-C3-O4-Si5 62°; C3-O4-Si5-C6 164°; O4-Si5-C6-C7 -173°; Si5-C6-C7-C8 -100° | 0.012
4: C2-C3-O4-Si5 -74°; C3-O4-Si5-C6 83°; O4-Si5-C6-C7 63°; Si5-C6-C7-C8 -105° | 0.015
5: C2-C3-O4-Si5 75°; C3-O4-Si5-C6 86°; O4-Si5-C6-C7 -64°; Si5-C6-C7-C8 107° | 0.025

**C[S@](=O)/N=C/C=C/[SiH3]**

1: C1-S2-N4-C5 122°; N4-C5-C6-C7 179° | 0.000
2: C1-S2-N4-C5 121°; N4-C5-C6-C7 -4° | 0.106
3: C1-S2-N4-C5 -129°; N4-C5-C6-C7 -179° | 0.247
4: C1-S2-N4-C5 -130°; N4-C5-C6-C7 6° | 0.346

**C[S@](=O)/N=C/C=C\[SiH3]**

1: C1-S2-N4-C5 121°; N4-C5-C6-C7 179° | 0.000
2: C1-S2-N4-C5 122°; N4-C5-C6-C7 3° | 0.004

**O/N=C/c1ccc2c(c1)CCCC2**

1: H14-O1-N2-C3 180°; N2-C3-C4-C5 0° | 0.000
2: H14-O1-N2-C3 180°; N2-C3-C4-C5 180° | 0.004
3: H14-O1-N2-C3 -180°; N2-C3-C4-C5 180° | 0.098
4: H14-O1-N2-C3 -179°; N2-C3-C4-C5 2° | 0.106

**O/N=C\c1ccc2c(c1)CCCC2**

1: H14-O1-N2-C3 179°; N2-C3-C4-C5 -179° | 0.000
2: H14-O1-N2-C3 180°; N2-C3-C4-C5 0° | 0.001